Conformers of C#C/C=C\O[C@@H](C=C)C(F)(F)F, calculated (isolated molecules, atoms numbered as in the SMILES, hydrogens last, ±0.1 kcal/mol)

| conformer | shape | energy above the lowest (kcal/mol) |
| --- | --- | --- |
| 1 | C3-C4-O5-C6 179°; C4-O5-C6-C7 149°; O5-C6-C7-C8 -3°; O5-C6-C9-F10 -61° | 0.00 |
| 2 | C3-C4-O5-C6 -1°; C4-O5-C6-C7 83°; O5-C6-C7-C8 9°; O5-C6-C9-F10 -180° | 0.35 |
| 3 | C3-C4-O5-C6 -176°; C4-O5-C6-C7 71°; O5-C6-C7-C8 -126°; O5-C6-C9-F10 58° | 0.40 |
| 4 | C3-C4-O5-C6 173°; C4-O5-C6-C7 151°; O5-C6-C7-C8 -131°; O5-C6-C9-F10 177° | 0.56 |

19
C#C/C=C\O[C@@H](C=C)C(F)(F)F conformer 1, 0.00 kcal/mol
C -1.096 -0.245 -3.620
C -0.817 -1.011 -2.730
C -0.488 -1.924 -1.693
C -0.103 -1.543 -0.470
O 0.010 -0.230 -0.147
C 0.398 0.067 1.171
C 1.174 1.349 1.202
C 1.493 2.036 0.110
C -0.847 0.164 2.051
F -1.675 1.120 1.654
F -1.522 -0.990 2.046
F -0.493 0.417 3.317
H -1.344 0.433 -4.398
H -0.548 -2.983 -1.893
H 0.138 -2.258 0.305
H 0.999 -0.745 1.593
H 1.466 1.690 2.186
H 1.195 1.700 -0.871
H 2.060 2.952 0.189

19
C#C/C=C\O[C@@H](C=C)C(F)(F)F conformer 2, 0.35 kcal/mol
C -1.620 0.151 2.494
C -0.989 -0.715 1.937
C -0.261 -1.793 1.362
C 0.324 -1.893 0.157
O 0.401 -1.029 -0.876
C -0.230 0.231 -0.769
C 0.604 1.249 -0.048
C 1.875 1.051 0.285
C -0.505 0.658 -2.205
F -1.101 1.856 -2.207
F 0.605 0.750 -2.930
F -1.321 -0.201 -2.815
H -2.174 0.919 2.974
H -0.156 -2.674 1.981
H 0.842 -2.805 -0.100
H -1.207 0.133 -0.294
H 0.100 2.175 0.194
H 2.380 0.125 0.051
H 2.433 1.813 0.808

19
C#C/C=C\O[C@@H](C=C)C(F)(F)F conformer 3, 0.40 kcal/mol
C 3.283 1.730 1.817
C 2.901 1.270 0.769
C 2.470 0.727 -0.471
C 1.204 0.374 -0.726
O 0.223 0.532 0.194
C -1.040 0.019 -0.193
C -1.049 -1.477 -0.217
C -1.429 -2.175 -1.284
C -2.022 0.574 0.828
F -1.999 1.904 0.852
F -1.761 0.135 2.058
F -3.263 0.194 0.511
H 3.610 2.135 2.742
H 3.196 0.587 -1.258
H 0.913 -0.051 -1.678
H -1.341 0.423 -1.164
H -0.709 -1.965 0.687
H -1.422 -3.254 -1.280
H -1.765 -1.682 -2.187

19
C#C/C=C\O[C@@H](C=C)C(F)(F)F conformer 4, 0.56 kcal/mol
C -2.819 -1.985 2.188
C -1.662 -2.109 1.866
C -0.299 -2.276 1.505
C 0.369 -1.429 0.714
O -0.235 -0.347 0.163
C 0.601 0.556 -0.533
C -0.211 1.221 -1.596
C 0.197 1.313 -2.858
C 1.161 1.576 0.458
F 2.012 2.400 -0.158
F 0.201 2.311 1.011
F 1.828 0.968 1.443
H -3.836 -1.868 2.469
H 0.237 -3.132 1.885
H 1.412 -1.580 0.469
H 1.461 0.043 -0.972
H -1.159 1.631 -1.274
H 1.145 0.900 -3.175
H -0.405 1.808 -3.605